Geometry (computed, isolated molecules, Å, at the energy minimum)

30
C12H13NO3S
H -0.5238 -3.1310 -2.7855
H -1.1408 -1.3290 1.5822
O -1.4770 3.7602 -0.7985
C 0.1080 -2.6075 -2.0832
C 1.7509 -1.2734 -0.2803
H 2.3891 -0.7585 0.4254
C 0.0944 3.4916 1.2520
H 0.3523 2.7811 2.0328
C 1.4505 -2.9723 -1.9561
H 0.2951 1.6973 -1.0832
C -0.1420 0.2204 0.4552
O -0.3879 0.9539 3.2082
H 0.9361 3.7195 0.6036
C -1.3436 0.4285 2.6875
H -1.4426 -1.3074 -1.4083
C 0.4140 -0.8987 -0.3964
C -0.5482 1.3712 -0.4742
H 0.6589 0.5625 1.1128
N 2.4067 -4.9008 -3.4009
C 2.2734 -2.3037 -1.0511
O -2.2915 2.4551 1.1463
C -0.4000 -1.5787 -1.3060
H -1.3479 1.0679 -1.1537
H -0.3002 4.4065 1.6885
H 3.3096 -2.5927 -0.9544
C 1.9807 -4.0381 -2.7563
H -2.3118 0.3844 3.2081
S -1.2181 2.8430 0.2709
H -2.2581 -0.1824 0.8646
C -1.2863 -0.2689 1.3502
SMILES: CS(=O)(=O)C[C@@H](CC=O)c1ccc(C#N)cc1

21
C10H10O
C -3.2273 -2.6339 0.6358
C -1.5009 -0.0051 -1.0620
H -2.2400 0.7970 -1.0069
C -0.1697 0.5290 -0.7906
H -2.0127 -3.2961 2.3070
H 3.4221 3.2478 -0.1524
C 3.2615 0.6458 0.0419
C 2.3966 2.9531 -0.3626
C -1.8701 -1.0896 -0.1073
H 3.1232 -0.4235 0.0959
H 4.2429 1.0462 0.2520
C 0.9437 0.9325 -0.5506
H 1.7342 3.4442 0.3498
H 2.1238 3.3064 -1.3565
C -2.1551 -2.6487 1.4606
H -1.5393 -0.3946 -2.0818
O -3.0734 -1.6860 -0.3315
C -1.2635 -1.6356 0.9738
H -0.3046 -1.3493 1.3669
C 2.2470 1.4608 -0.2762
H -4.1384 -3.2005 0.5947
SMILES: C=C(C)C#CCc1ccco1

30
C11H13ClN2O3
H -4.6706 2.1013 0.0233
C -3.6946 1.8909 0.4378
H -0.2892 -1.0817 0.9587
O 1.8899 0.1355 0.6924
N 2.8141 -0.7990 -1.1473
O 2.0848 -3.0944 -0.0257
H -0.2114 1.1145 1.9099
C -3.0415 0.7098 0.1072
C 3.7811 -1.4837 -0.3920
N 3.2390 -2.7858 0.2008
H -0.0648 -1.7311 -1.4661
H 4.6349 -1.7837 -0.9887
C -1.0713 -0.8502 0.2373
H 2.6663 -1.0381 -2.1125
C -1.1909 1.3312 1.5049
H -3.6027 3.7153 1.5684
H 4.0912 -0.9060 0.4719
C 0.6148 0.2976 -1.3038
C -0.4775 -0.7643 -1.1725
C -3.0955 2.7977 1.3066
O 4.0385 -3.4174 0.8666
C -1.7835 0.4155 0.6359
H -1.3723 3.2128 2.5164
H -3.5167 0.0035 -0.5628
C -1.8435 2.5144 1.8391
H -1.2637 -0.5074 -1.8827
C 1.8350 -0.1017 -0.4972
H -1.7749 -1.6838 0.2449
Cl 1.0028 0.5295 -3.0393
H 0.2721 1.2589 -0.9317
SMILES: O=C(NC[N+](=O)[O-])[C@@H](Cl)CCc1ccccc1

38
C12H17F3N4O2
H 3.5220 -0.3093 1.7376
H 4.0160 -0.5313 0.0605
H 1.1377 0.4164 2.2381
C 3.3659 0.0509 0.7140
H 4.7107 1.7171 1.0195
N -3.6195 -0.7180 -1.8479
F -5.9171 1.7348 -2.2030
H 1.7582 0.0596 -0.7188
H 3.6553 1.8831 -0.3822
H 2.0227 -2.0909 1.2474
C -0.8243 1.1975 -0.5317
C 3.7003 1.5355 0.6514
N 1.5815 -1.5862 0.4988
C -4.1692 0.3966 -1.4096
H -0.0762 0.9041 -1.2661
O 0.2136 -1.7379 -1.2918
C 0.9975 0.7165 1.1871
C -2.1486 0.7067 -0.9957
H 2.7887 2.0497 2.5369
F -6.2787 -0.3832 -2.0480
C 1.9090 -0.1808 0.3333
C 0.7720 -2.2717 -0.3389
H -0.4714 -3.9157 0.1540
C -5.6426 0.6408 -1.4871
H -1.0526 1.1338 1.6076
H -1.6040 -1.1894 -1.7577
H 0.8686 -4.3081 -0.9124
O 1.3751 2.0723 1.0373
H 2.8531 3.3924 1.3813
C -0.4759 0.6137 0.8427
H 1.1646 -4.0709 0.8223
H -0.8479 2.2824 -0.4856
H -0.7656 -0.4369 0.8838
N -2.3188 -0.4962 -1.5745
C 0.5847 -3.7341 -0.0338
F -6.1642 0.8278 -0.2701
N -3.3201 1.3087 -0.8754
C 2.6993 2.3203 1.4768
SMILES: CC(=O)N[C@@H]1CCCO[C@H]1CCc1nc(C(F)(F)F)n[nH]1

39
C11H20N6O2
N 1.5534 -2.3507 -0.4606
C -2.3425 -0.8385 -1.1636
H -4.4712 1.1501 0.4313
H 1.2856 3.8654 -0.5678
C -2.9845 -0.8878 1.2411
H -2.1641 -0.2050 -2.0366
N -1.3130 -2.4090 0.3628
C 2.1961 1.3950 -0.2229
O 1.0766 1.8323 -0.9729
H -3.2768 -0.2831 2.1028
H -3.1209 -1.5550 -1.4235
H -2.0818 0.7637 0.2423
H 3.7190 0.8532 1.6373
N 3.5867 -0.5377 -0.1143
C -1.0779 -1.6121 -0.8188
O 3.2759 1.6519 1.9448
C 2.0520 1.7683 1.2573
C -1.6832 -1.6193 1.5292
C 3.7536 -1.8773 -0.0981
H 3.1117 1.8551 -0.6056
C 2.3685 -0.0992 -0.3327
H 1.2702 1.1459 1.7071
C -2.8363 -0.0034 0.0123
H -0.9072 -0.8896 1.8051
H -1.8086 -2.2972 2.3718
N 2.8067 -2.7739 -0.2607
H -0.1285 0.3284 -0.8544
C 1.2008 3.1751 -1.4083
H -0.4941 -2.9749 0.5411
H 4.7525 -2.2504 0.0702
H 0.3034 3.4081 -1.9727
H 2.0749 3.2869 -2.0527
H -3.7770 -1.6137 1.0513
N -4.1283 0.5836 -0.3342
H -4.0356 1.1982 -1.1332
H -0.8227 -2.3031 -1.6220
N 0.0226 -0.6504 -0.6798
C 1.3041 -1.0387 -0.5079
H 1.7399 2.8086 1.3357
SMILES: CO[C@@H](CO)c1ncnnc1N[C@@H]1C[C@@H](N)CCN1

39
C11H20N6O2
C 2.3376 -0.2945 -1.2084
H 1.1718 -2.0856 -1.3936
H -3.2297 -0.2951 2.9995
C 2.3048 -1.0144 1.5809
H 1.9409 1.2791 0.1807
C -2.1630 0.0933 -0.9568
C -2.7245 0.2006 0.4389
H -3.4249 2.2992 -0.6261
H -3.8743 -1.6039 1.9820
C 3.3612 -0.0609 1.0377
H 3.5026 2.0197 -1.5541
H 4.1379 2.2514 -0.0767
H -3.8002 0.0135 0.3646
H -2.4067 -1.8665 2.9515
O -3.3756 2.5431 0.3051
H 2.4839 -2.6325 0.3503
H 2.6971 -1.6047 2.4078
N -2.9502 0.5352 -1.9110
C -2.5215 1.6293 0.9548
C -2.4578 0.4955 -3.1667
H 4.2468 -0.6162 0.7168
H 1.4664 -0.4359 1.9768
C -0.8422 -0.3437 -1.2843
N -0.4518 -0.3990 -2.5581
H -0.3533 -0.9861 0.5471
C 1.3350 -1.3041 -0.6480
N -1.2803 0.0296 -3.5184
H 1.8955 0.2170 -2.0633
H 3.2088 -0.8464 -1.5715
H -1.4674 1.9041 0.8405
H -2.7658 1.6625 2.0156
C -2.9621 -1.1417 2.3648
O -2.1199 -0.7484 1.2962
N 3.8553 1.5376 -0.7367
C 2.8095 0.6973 -0.1582
H 3.6748 0.6346 1.8207
N 0.0558 -0.6784 -0.3226
N 1.7775 -1.9474 0.5818
H -3.0917 0.8626 -3.9596
SMILES: CO[C@@H](CO)c1ncnnc1N[C@H]1C[C@H](N)CCN1